**Computed bond lengths and angles of O=C(N[C@H]1CCS[C@H]1OC(F)(F)F)c1cnon1 (isolated molecules, atoms numbered as in the SMILES, hydrogens last)**

bond: length (Å)
O1=C2: 1.218
C2-N3: 1.352
N3-C4: 1.440
C4-C5: 1.520
C5-C6: 1.523
C6-S7: 1.833
S7-C8: 1.794
C8-O9: 1.444
O9-C10: 1.340
C10-F11: 1.335
C10-F12: 1.341
C10-F13: 1.319
C2-C14: 1.486
C14:C15: 1.418
C15:N16: 1.300
N16:O17: 1.374
O17:N18: 1.359
C8-C4: 1.531
N18:C14: 1.303

angle: value (degrees)
O1-C2-N3: 124.5
O1-C2-C14: 120.5
N3-C2-C14: 115.0
C2-N3-C4: 120.2
N3-C4-C5: 113.0
N3-C4-C8: 112.9
C5-C4-C8: 105.4
C4-C5-C6: 105.8
C5-C6-S7: 106.7
C6-S7-C8: 94.0
S7-C8-O9: 112.0
S7-C8-C4: 105.4
O9-C8-C4: 107.0
C8-O9-C10: 115.3